Conformers (computed, gas phase, atoms numbered as in the SMILES, hydrogens last, machine-learned potential, ±0.4 kJ/mol):

COC(=O)[C@H]1[C@H]2CCC[C@H]21:

conformer	shape	energy above the lowest (kJ/mol)
1	C1-O2-C3-O4 0°; O2-C3-C5-C6 -130°	0.00
2	C1-O2-C3-O4 0°; O2-C3-C5-C6 145°	0.01
3	C1-O2-C3-O4 -178°; O2-C3-C5-C6 76°	26.59

CC#CCC(=O)N(C)C[C@H]1CO1:

conformer	shape	energy above the lowest (kJ/mol)
1	C3-C4-C5-O6 -112°; C4-C5-N7-C8 -2°; C5-N7-C9-C10 89°; N7-C9-C10-C11 -21°	0.00
2	C3-C4-C5-O6 109°; C4-C5-N7-C8 11°; C5-N7-C9-C10 -86°; N7-C9-C10-C11 -147°	2.20
3	C3-C4-C5-O6 -119°; C4-C5-N7-C8 6°; C5-N7-C9-C10 -89°; N7-C9-C10-C11 -145°	2.64
4	C3-C4-C5-O6 -114°; C4-C5-N7-C8 12°; C5-N7-C9-C10 -84°; N7-C9-C10-C11 -145°	2.87
5	C3-C4-C5-O6 -113°; C4-C5-N7-C8 -178°; C5-N7-C9-C10 -106°; N7-C9-C10-C11 -152°	4.19

CS(=O)(=O)[C@H]1CC[C@@H]1Oc1nnc[nH]1:

conformer	shape	energy above the lowest (kJ/mol)
1	C1-S2-C5-C6 -176°; C7-C8-O9-C10 -174°; C8-O9-C10-N11 1°	0.00
2	C1-S2-C5-C6 -178°; C7-C8-O9-C10 -55°; C8-O9-C10-N11 -10°	5.52
3	C1-S2-C5-C6 74°; C7-C8-O9-C10 147°; C8-O9-C10-N11 -124°; hydrogen bond N14-H···O3 1.90 Å	5.65
4	C1-S2-C5-C6 73°; C7-C8-O9-C10 -59°; C8-O9-C10-N11 5°	5.79
5	C1-S2-C5-C6 -171°; C7-C8-O9-C10 74°; C8-O9-C10-N11 0°	6.09

CO/C=C/[C@H]1C[C@H]1P(C)C:

conformer	shape	energy above the lowest (kJ/mol)
1	C1-O2-C3-C4 -1°; C3-C4-C5-C6 149°; C6-C7-P8-C9 158°	0.00
2	C1-O2-C3-C4 1°; C3-C4-C5-C6 33°; C6-C7-P8-C9 160°	5.26
3	C1-O2-C3-C4 -159°; C3-C4-C5-C6 147°; C6-C7-P8-C9 160°	10.96
4	C1-O2-C3-C4 0°; C3-C4-C5-C6 35°; C6-C7-P8-C9 -102°	12.56
5	C1-O2-C3-C4 180°; C3-C4-C5-C6 27°; C6-C7-P8-C9 160°	14.59

CO/C=C\[C@H]1C[C@H]1P(C)C:

conformer	shape	energy above the lowest (kJ/mol)
1	C1-O2-C3-C4 -171°; C3-C4-C5-C6 155°; C6-C7-P8-C9 157°	0.00
2	C1-O2-C3-C4 175°; C3-C4-C5-C6 152°; C6-C7-P8-C9 158°	0.13
3	C1-O2-C3-C4 170°; C3-C4-C5-C6 155°; C6-C7-P8-C9 157°	0.27
4	C1-O2-C3-C4 -170°; C3-C4-C5-C6 44°; C6-C7-P8-C9 162°	9.28

C[Si](C)(C)NC(=O)NCC(=O)O:

conformer	shape	energy above the lowest (kJ/mol)
1	C1-Si2-N5-C6 -62°; Si2-N5-C6-O7 3°; N5-C6-N8-C9 -177°; C6-N8-C9-C10 -76°; N8-C9-C10-O11 -122°; hydrogen bond O12-H···O7 1.74 Å	0.00
2	C1-Si2-N5-C6 -180°; Si2-N5-C6-O7 1°; N5-C6-N8-C9 167°; C6-N8-C9-C10 -85°; N8-C9-C10-O11 -8°	1.89
3	C1-Si2-N5-C6 -68°; Si2-N5-C6-O7 -157°; N5-C6-N8-C9 -177°; C6-N8-C9-C10 -75°; N8-C9-C10-O11 -121°; hydrogen bond O12-H···O7 1.74 Å	7.63
4	C1-Si2-N5-C6 176°; Si2-N5-C6-O7 -162°; N5-C6-N8-C9 172°; C6-N8-C9-C10 -156°; N8-C9-C10-O11 5°	7.75